Calculated isomers of C15H21BrN4O2 (gas phase, 298.15 K, ±1.3 kJ/mol):

isomer: relative enthalpy (kJ/mol)
CN(C)[C@](C#N)(Oc1ccccc1)[C@]1(N)C[C@H](CO)[C@@H](Br)N1: 0.0
CN(C)[C@](C#N)(Oc1ccccc1)[C@]1(N)C[C@@H](CO)[C@@H](Br)N1: 0.2
CN(C)[C@](C#N)(Oc1ccccc1)[C@]1(N)C[C@@H](CO)[C@H](Br)N1: 12.1
CN(C)[C@](C#N)(Oc1ccccc1)[C@]1(N)C[C@H](CO)[C@H](Br)N1: 12.4